**Bond lengths and angles, computed (isolated molecules, atoms numbered as in the SMILES, hydrogens last)**

**CC(=O)N[C@H]1C[C@H]1c1ccc(C)cc1**

bond	length (Å)
C1-C2	1.508
C2=O3	1.219
C2-N4	1.361
N4-C5	1.425
C5-C6	1.495
C6-C7	1.507
C7-C8	1.489
C8:C9	1.392
C9:C10	1.393
C10:C11	1.392
C11-C12	1.503
C11:C13	1.396
C13:C14	1.388
C7-C5	1.512
C14:C8	1.398
C1-H15	1.088
C1-H16	1.090
C1-H17	1.085
N4-H18	1.003
C5-H19	1.080
C6-H20	1.082
C6-H21	1.079
C7-H22	1.082
C9-H23	1.082
C10-H24	1.083
C12-H25	1.089
C12-H26	1.091
C12-H27	1.088
C13-H28	1.083
C14-H29	1.082

angle	value (degrees)
C1-C2-O3	122.7
C1-C2-N4	115.4
O3-C2-N4	121.9
C2-N4-C5	121.1
N4-C5-C6	117.8
N4-C5-C7	119.4
C6-C5-C7	60.1
C5-C6-C7	60.5
C6-C7-C8	120.5
C6-C7-C5	59.4
C8-C7-C5	119.6
C7-C8-C9	122.0
C7-C8-C14	119.7
C9-C8-C14	118.4

**COC(=O)c1ccc(N)nc1[C@H](C=O)CCc1cccc(O)c1**

bond	length (Å)
C1-O2	1.430
O2-C3	1.344
C3=O4	1.209
C3-C5	1.483
C5:C6	1.403
C6:C7	1.374
C7:C8	1.400
C8-N9	1.379
C8:N10	1.329
N10:C11	1.340
C11-C12	1.509
C12-C13	1.517
C13=O14	1.205
C12-C15	1.531
C15-C16	1.529
C16-C17	1.511
C17:C18	1.394
C18:C19	1.392
C19:C20	1.388
C20:C21	1.391
C21-O22	1.366
C21:C23	1.389
C11:C5	1.399
C23:C17	1.396
C1-H24	1.087
C1-H25	1.087
C1-H26	1.084
C6-H27	1.079
C7-H28	1.080
N9-H29	1.007
N9-H30	1.005
C12-H31	1.090
C13-H32	1.105
C15-H33	1.089
C15-H34	1.091
C16-H35	1.093
C16-H36	1.091
C18-H37	1.082
C19-H38	1.081
C20-H39	1.080
O22-H40	0.962
C23-H41	1.083

angle	value (degrees)
C1-O2-C3	114.3
O2-C3-O4	122.0
O2-C3-C5	111.5
O4-C3-C5	126.5
C3-C5-C6	119.4
C3-C5-C11	123.0
C6-C5-C11	117.4
C5-C6-C7	120.5
C6-C7-C8	117.7
C7-C8-N9	121.3
C7-C8-N10	122.7
N9-C8-N10	115.9
C8-N10-C11	119.6
N10-C11-C12	112.1